# Heats of reaction (computed, isolated molecules, 298.15 K, ±4 kJ/mol)

reaction: reaction enthalpy (kJ/mol), Gibbs energy of reaction (kJ/mol), log10 K
O=C(O)c1[nH]c(N=Cc2cncnn2)cc1O + [H][H] ⇌ O=C(O)c1[nH]c(NCc2cncnn2)cc1O: -79.3, -41.0, 7.2
O=C(O)c1[nH]c(N=Cc2cncnn2)cc1O + ClCl ⇌ O=C(O)c1[nH]c(N=Cc2cnc(Cl)nn2)cc1O + Cl: -118.1, -114.6, 20.1
O=C(O)c1[nH]c(N=Cc2cncnn2)cc1O + C ⇌ C=Nc1cc(O)c(C(=O)O)[nH]1 + Cc1cncnn1: 36.7, 22.8, -4.0
O=C(O)c1[nH]c(N=Cc2cncnn2)cc1O + CO ⇌ COC(=O)c1[nH]c(N=Cc2cncnn2)cc1O + O: -20.8, -15.7, 2.8
O=C(O)c1[nH]c(N=Cc2cncnn2)cc1O + O[N+](=O)[O-] ⇌ O=C(O)c1[nH]c(N=Cc2nncnc2[N+](=O)[O-])cc1O + O: -89.0, -81.7, 14.3
O=C(O)c1[nH]c(N=Cc2cncnn2)cc1O + C ⇌ Cc1[nH]c(N=Cc2cncnn2)cc1O + O=CO: 70.0, 54.5, -9.6
O=C(O)c1[nH]c(N=Cc2cncnn2)cc1O + O[N+](=O)[O-] ⇌ O=C(O)c1[nH]c(N=Cc2cncnn2)c([N+](=O)[O-])c1O + O: -101.4, -93.1, 16.3
O=C(O)c1[nH]c(N=Cc2cncnn2)cc1O + CN ⇌ CNC(=O)c1[nH]c(N=Cc2cncnn2)cc1O + O: -20.3, -20.2, 3.5